## Enthalpies of homolysis, calculated (gas phase, 298.15 K, some bonds left out, from a machine-learned potential, ±0.5 kcal/mol)

### COCCC(C)SC

bond: radicals formed, enthalpy of homolysis (kcal/mol)
C-S: C[CH]CCOC + C[S], 72.3
C-S: COCCC(C)[S] + [CH3] (methyl radical), 73.2
C-C: COCC[CH]SC + [CH3] (methyl radical), 82.8
C-C: [CH2]COC + C[CH]SC, 83.1
C-O: [CH3] (methyl radical) + CSC(C)CC[O], 83.5
C-C: [CH2]OC + [CH2]C(C)SC, 85.9
C-O: C[O] (methoxy radical) + [CH2]CC(C)SC, 86.4
C-H: COCC[C](C)SC + [H] (hydrogen atom), 92.6
C-H: [CH2]SC(C)CCOC + [H] (hydrogen atom), 93.2
C-H: CO[CH]CC(C)SC + [H] (hydrogen atom), 95.1
C-H: [CH2]OCCC(C)SC + [H] (hydrogen atom), 96.3
C-H: COC[CH]C(C)SC + [H] (hydrogen atom), 98.8
C-H: [CH2]C(CCOC)SC + [H] (hydrogen atom), 100.6

### COCCC(C)[N+](=O)[O-]

C-N: C[CH]CCOC + O=[N+][O-], 63.8
C-O: [CH3] (methyl radical) + CC(CC[O])[N+](=O)[O-], 84.8
C-O: C[O] (methoxy radical) + [CH2]CC(C)[N+](=O)[O-], 86.9
C-C: [CH2]COC + C[CH][N+](=O)[O-], 88.5
C-C: COCC[CH][N+](=O)[O-] + [CH3] (methyl radical), 88.5
C-C: [CH2]OC + [CH2]C(C)[N+](=O)[O-], 89.0
C-H: COCC[C](C)[N+](=O)[O-] + [H] (hydrogen atom), 93.5
C-H: CO[CH]CC(C)[N+](=O)[O-] + [H] (hydrogen atom), 95.3
C-H: [CH2]OCCC(C)[N+](=O)[O-] + [H] (hydrogen atom), 98.4
C-H: COC[CH]C(C)[N+](=O)[O-] + [H] (hydrogen atom), 100.8
C-H: [CH2]C(CCOC)[N+](=O)[O-] + [H] (hydrogen atom), 103.1

### COOC(C)CCCl

O-O: C[O] (methoxy radical) + CC([O])CCCl, 39.4
C-O: [CH3] (methyl radical) + CC(CCCl)O[O], 67.0
C-O: CO[O] + C[CH]CCCl, 71.2
C-Cl: [CH2]CC(C)OOC + [Cl] (chlorine atom), 85.8
C-C: [CH2]C(C)OOC + [CH2]Cl, 90.6
C-H: COOC(C)C[CH]Cl + [H] (hydrogen atom), 98.0
C-H: COOC(C)[CH]CCl + [H] (hydrogen atom), 99.8
C-H: [CH2]C(CCCl)OOC + [H] (hydrogen atom), 103.2